**Calculated interaction energies of CS[C@@H]1CS1 and phenol (Oc1ccccc1), S···H (gas phase, molecules kept rigid in the shapes that they have in contact, zero with the same shapes far apart, ±0.004 eV)**

distance (Å): interaction energy (eV)
2.05: -0.183
2.25: -0.285
2.45: -0.309
2.65: -0.296
2.85: -0.267
3.15: -0.216
3.45: -0.168
3.95: -0.108
4.45: -0.070
5.45: -0.030
6.45: -0.014
8.45: -0.005